# Enthalpies of homolysis (calculated, isolated molecules, 298.15 K, ±2 kJ/mol)

## C=C(C)c1cnco1

| bond | radicals formed | enthalpy of homolysis (kJ/mol) |
| --- | --- | --- |
| C-C | C=[C]c1cnco1 + methyl radical, [CH3] | 405 |
| C-C | C=[C]C + [c]1cnco1 | 525 |
| C-H | [CH]=C(C)c1cnco1 + hydrogen atom, [H] | 474 |
| C-H | [CH2]C(=C)c1cnco1 + hydrogen atom, [H] | 378 |
| C-H | C=C(C)c1[c]nco1 + hydrogen atom, [H] | 497 |
| C-H | C=C(C)c1cn[c]o1 + hydrogen atom, [H] | 497 |

## CCOCc1cnc2c(Cl)cc(Br)c(S)c2n1

| bond | radicals formed | enthalpy of homolysis (kJ/mol) |
| --- | --- | --- |
| C-C | methyl radical, [CH3] + [CH2]OCc1cnc2c(Cl)cc(Br)c(S)c2n1 | 372 |
| C-O | ethyl radical, [CH2]C + [O]Cc1cnc2c(Cl)cc(Br)c(S)c2n1 | 364 |
| C-O | CC[O] + [CH2]c1cnc2c(Cl)cc(Br)c(S)c2n1 | 305 |
| C-C | [CH2]OCC + Sc1c(Br)cc(Cl)c2nc[c]nc12 | 402 |
| C-Cl | CCOCc1cnc2[c]cc(Br)c(S)c2n1 + chlorine atom, [Cl] | 405 |
| C-Br | CCOCc1cnc2c(Cl)c[c]c(S)c2n1 + bromine atom, [Br] | 344 |
| C-S | CCOCc1cnc2c(Cl)cc(Br)[c]c2n1 + sulfanyl radical, [SH] | 390 |
| C-H | [CH2]COCc1cnc2c(Cl)cc(Br)c(S)c2n1 + hydrogen atom, [H] | 431 |
| C-H | C[CH]OCc1cnc2c(Cl)cc(Br)c(S)c2n1 + hydrogen atom, [H] | 401 |
| C-H | CCO[CH]c1cnc2c(Cl)cc(Br)c(S)c2n1 + hydrogen atom, [H] | 338 |
| C-H | CCOCc1[c]nc2c(Cl)cc(Br)c(S)c2n1 + hydrogen atom, [H] | 451 |
| C-H | CCOCc1cnc2c(Cl)[c]c(Br)c(S)c2n1 + hydrogen atom, [H] | 483 |
| S-H | CCOCc1cnc2c(Cl)cc(Br)c([S])c2n1 + hydrogen atom, [H] | 357 |

## CC(C)(C)c1ncc(C(N)=O)cn1

| bond | radicals formed | enthalpy of homolysis (kJ/mol) |
| --- | --- | --- |
| C-C | methyl radical, [CH3] + C[C](C)c1ncc(C(N)=O)cn1 | 312 |
| C-C | tert-butyl radical, C[C](C)C + NC(=O)c1cn[c]nc1 | 416 |
| C-C | CC(C)(C)c1nc[c]cn1 + N[C]=O | 423 |
| C-N | CC(C)(C)c1ncc([C]=O)cn1 + amino radical, [NH2] | 412 |
| C-H | [CH2]C(C)(C)c1ncc(C(N)=O)cn1 + hydrogen atom, [H] | 428 |
| C-H | CC(C)(C)c1n[c]c(C(N)=O)cn1 + hydrogen atom, [H] | 431 |
| N-H | CC(C)(C)c1ncc(C([NH])=O)cn1 + hydrogen atom, [H] | 464 |